# Reaction enthalpies from bond strengths, calculated (gas phase, 298.15 K, bond dissociation enthalpies in kcal/mol, from a machine-learned potential, ±0.5 kcal/mol)

FC(F)(F)c1cccnc1Br + [H][H] -> FC(F)(F)c1cccnc1 + Br: ΔH -16.2 kcal/mol
  broken: C-Br in FC(F)(F)c1cccnc1Br 74.9, H-H in [H][H] 104.1
  formed: C-H in FC(F)(F)c1cccnc1 108.0, Br-H in Br 87.2

COC(=O)c1ccccc1CN + [H][H] -> NCc1ccccc1 + COC=O: ΔH -0.9 kcal/mol
  broken: C-C in COC(=O)c1ccccc1CN 106.8, H-H in [H][H] 104.1
  formed: C-H in NCc1ccccc1 112.4, C-H in COC=O 99.4